Computed positions (Å) and forces (eV/Å, ±0.009), one bond to hydrogen stretched or pressed. Atoms in the order of the SMILES, hydrogens last

| molecule | bond | relaxed length (Å) | length (Å) | force on H, away from its neighbour (eV/Å) | energy above the relaxed shape (eV) |
| --- | --- | --- | --- | --- | --- |
| CP(C)[C@@H]1CC[C@@H](CF)CC1 | C4–H18 | 1.098 | 1.009 | 3.542 | 0.143 |

**CP(C)[C@@H]1CC[C@@H](CF)CC1**

atom x y z Fx Fy Fz
C1 -3.171 -0.289 -1.294 0.016 -0.008 -0.025
P2 -1.800 0.923 -1.482 -0.034 0.073 0.004
C3 -1.260 0.441 -3.174 0.003 -0.001 0.021
C4 -0.491 0.080 -0.480 -0.214 3.176 1.059
C5 -0.865 0.084 1.004 -0.023 0.047 0.037
C6 0.230 -0.539 1.866 -0.005 -0.024 -0.043
C7 1.568 0.161 1.660 0.015 -0.051 -0.026
C8 2.662 -0.479 2.479 0.012 0.028 -0.020
F9 2.365 -0.403 3.835 -0.003 0.000 0.020
C10 1.951 0.143 0.183 -0.041 -0.002 0.007
C11 0.860 0.768 -0.682 0.018 0.090 0.014
H12 -2.836 -1.314 -1.471 -0.012 0.003 0.006
H13 -3.953 -0.047 -2.014 0.012 -0.006 0.003
H14 -3.606 -0.220 -0.300 -0.002 -0.004 0.014
H15 -1.027 -0.623 -3.239 0.003 -0.010 -0.013
H16 -2.063 0.669 -3.875 -0.003 -0.005 -0.004
H17 -0.388 1.019 -3.474 0.007 -0.001 0.000
H18 -0.420 -0.876 -0.795 0.229 -3.353 -1.119
H19 -1.032 1.118 1.323 -0.009 0.012 0.021
H20 -1.803 -0.451 1.161 0.018 0.012 0.000
H21 0.343 -1.597 1.599 0.002 0.021 0.005
H22 -0.051 -0.503 2.918 -0.006 -0.002 0.024
H23 1.472 1.202 1.982 -0.003 0.035 0.013
H24 3.618 0.023 2.326 -0.011 -0.005 0.004
H25 2.767 -1.536 2.228 0.004 -0.015 0.000
H26 2.895 0.671 0.030 0.017 0.010 -0.004
H27 2.112 -0.894 -0.132 0.003 -0.012 0.000
H28 0.759 1.827 -0.424 0.016 -0.003 -0.010
H29 1.156 0.725 -1.732 -0.007 -0.002 0.013